Computed positions (Å), displacements from the relaxed shape (Å), forces (kJ/mol/Å, ±0.9) and work on the way back, half of force times distance (kJ/mol), distorted molecules. Atoms in the order of the SMILES, hydrogens last

## N#Cc1ccc([C@H](C#N)CCF)cc1

atom x y z dx dy dz Fx Fy Fz work
N1 -4.965 -1.748 2.045 -0.035 -0.022 0.009 110.6 59.2 -44.6 2.8
C2 -3.978 -1.285 1.621 -0.028 0.001 0.017 -7.3 -32.6 -10.3 0.0
C3 -2.718 -0.759 1.060 0.017 -0.015 -0.007 -217.9 -41.2 51.4 1.7
C4 -1.799 -0.209 1.895 -0.034 0.013 -0.032 135.3 43.0 176.5 4.8
C5 -0.606 0.307 1.429 -0.012 0.007 0.028 -46.8 -32.7 -221.4 2.9
C6 -0.371 0.316 0.026 0.004 0.008 0.003 -86.4 -31.9 29.2 0.3
C7 0.951 0.814 -0.480 0.003 -0.013 0.016 -82.7 143.8 -77.7 1.7
C8 0.841 1.275 -1.889 -0.006 -0.001 0.000 0.8 -36.0 64.7 0.0
N9 0.764 1.551 -3.006 -0.027 -0.035 -0.005 -0.6 15.5 -33.1 0.2
C10 2.002 -0.216 -0.371 -0.042 0.032 0.007 186.8 -183.6 -48.1 7.0
C11 3.390 0.271 -0.745 -0.019 0.003 0.012 60.2 -75.1 92.7 0.1
F12 3.748 1.315 0.092 -0.006 0.006 -0.007 -0.2 22.9 16.9 0.0
C13 -1.357 -0.192 -0.852 -0.009 0.018 -0.025 24.4 17.7 155.8 1.9
C14 -2.528 -0.711 -0.293 -0.002 0.025 0.018 27.7 -26.3 -159.7 1.8
H15 -1.950 -0.208 2.963 -0.013 0.016 -0.030 -21.0 -5.2 5.2 0.0
H16 0.135 0.692 2.075 -0.019 -0.018 0.009 51.4 33.7 64.9 0.5
H17 1.236 1.706 0.088 -0.015 0.017 -0.012 6.3 -17.1 9.6 0.3
H18 2.058 -0.611 0.630 -0.004 -0.010 -0.023 -14.1 3.3 51.8 0.6
H19 1.818 -1.111 -1.005 0.028 -0.014 0.011 -25.0 60.3 18.3 0.7
H20 3.435 0.630 -1.736 0.008 -0.029 0.038 -10.8 52.7 -118.9 3.1
H21 4.190 -0.499 -0.651 0.027 0.011 0.002 -80.8 27.0 11.2 0.9
H22 -1.220 -0.187 -1.915 -0.024 0.007 -0.017 7.0 6.0 -26.5 -0.2
H23 -3.275 -1.120 -0.951 0.007 0.015 0.019 -16.8 -3.2 -7.7 0.2

Sum of the work: 31.2 kJ/mol. Energy above the relaxed shape: 31.0 kJ/mol

## O=C(F)CC(=O)C1CC1

atom x y z dx dy dz Fx Fy Fz work
O1 -1.312 2.710 2.147 -0.037 0.000 -0.074 178.8 -248.7 -1.1 3.3
C2 -0.522 1.785 2.083 -0.013 -0.029 -0.068 -286.6 254.3 360.6 14.1
F3 -0.212 1.042 3.247 0.050 0.014 0.032 -53.3 91.2 -150.3 3.1
C4 0.278 1.379 1.004 -0.026 -0.004 0.033 49.0 18.6 -513.0 9.1
C5 -0.289 0.126 0.262 -0.001 -0.010 -0.067 117.0 227.1 261.9 10.0
O6 -1.267 -0.286 0.791 0.048 0.071 0.054 -246.4 -181.9 -4.1 12.5
C7 0.418 -0.415 -0.838 -0.046 -0.004 -0.016 245.1 129.3 -120.6 4.9
C8 0.345 -1.858 -1.070 -0.084 0.058 -0.075 227.7 -544.3 364.4 39.0
C9 -0.399 -1.098 -1.931 -0.044 -0.038 -0.012 116.8 333.6 -603.4 5.3
H10 0.306 2.159 0.180 -0.015 -0.027 -0.057 -23.3 -43.1 111.8 2.4
H11 1.270 1.273 1.276 -0.058 0.104 -0.002 195.1 -55.2 68.8 8.6
H12 1.402 0.069 -1.116 0.035 -0.040 -0.009 -143.7 -49.7 34.0 1.7
H13 1.349 -2.361 -1.269 0.018 0.021 0.091 -162.0 78.9 -38.3 2.4
H14 -0.219 -2.489 -0.325 -0.102 -0.035 -0.089 60.7 95.3 -58.9 2.1
H15 -1.417 -0.856 -1.787 0.007 0.172 -0.012 -96.9 -51.7 -17.3 4.7
H16 0.099 -0.887 -3.062 0.100 0.040 -0.133 -177.8 -53.7 305.6 30.3

Sum of the work: 153.5 kJ/mol. Energy above the relaxed shape: 156.4 kJ/mol